Computed enthalpies of isomers (isolated molecules, 298.15 K, machine-learned potential, ±0.8 kJ/mol)

C13H11NO3

isomer	relative enthalpy (kJ/mol)
O=C/C=C/C=C/C=C/c1ccc([N+](=O)[O-])cc1	0
O=C/C=C/C=C\C=C\c1ccc([N+](=O)[O-])cc1	7
O=C/C=C/C=C/C=C\c1ccc([N+](=O)[O-])cc1	11
O=C/C=C/C=C\C=C/c1ccc([N+](=O)[O-])cc1	18

C8H14F2

isomer	relative enthalpy (kJ/mol)
C[C@H]1CCC[C@@H](C(F)F)C1	0
C[C@H]1CCC[C@H](C(F)F)C1	6

C7H7ClO

isomer	relative enthalpy (kJ/mol)
C/C(=C\Cl)c1ccco1	0
C/C(=C/Cl)c1ccco1	6